Proton affinities of C#CCC1OC1CO (computed, gas phase, 298.15 K, ±0.02 eV)

ion formed: atom; proton affinity (eV)
C#CCC1[OH+]C1CO: O; 8.568